Computed bond strengths (gas phase, 298.15 K, ±2 kJ/mol):

COCCOS(C)(=O)=O

| bond | radicals formed | bond dissociation enthalpy (kJ/mol) |
| --- | --- | --- |
| C-H | [CH2]S(=O)(=O)OCCOC + [H] (hydrogen atom) | 437.2 |
| C-H | COC[CH]OS(C)(=O)=O + [H] (hydrogen atom) | 415.4 |
| C-H | [CH2]OCCOS(C)(=O)=O + [H] (hydrogen atom) | 405.7 |
| C-H | CO[CH]COS(C)(=O)=O + [H] (hydrogen atom) | 395.7 |
| C-O | [CH2]COC + CS([O])(=O)=O | 372.1 |
| C-C | [CH2]OC + [CH2]OS(C)(=O)=O | 367.5 |
| C-O | C[O] (methoxy radical) + [CH2]COS(C)(=O)=O | 364.0 |
| C-O | [CH3] (methyl radical) + CS(=O)(=O)OCC[O] | 356.3 |
| O-S | COCC[O] + C[S](=O)=O | 343.2 |
| C-S | COCCO[S](=O)=O + [CH3] (methyl radical) | 327.0 |

COCOS(C)(=O)=O

| bond | radicals formed | bond dissociation enthalpy (kJ/mol) |
| --- | --- | --- |
| C-H | [CH2]S(=O)(=O)OCOC + [H] (hydrogen atom) | 438.7 |
| C-H | CO[CH]OS(C)(=O)=O + [H] (hydrogen atom) | 418.1 |
| C-H | [CH2]OCOS(C)(=O)=O + [H] (hydrogen atom) | 410.3 |
| C-O | C[O] (methoxy radical) + [CH2]OS(C)(=O)=O | 384.5 |
| C-O | [CH2]OC + CS([O])(=O)=O | 377.7 |
| C-O | [CH3] (methyl radical) + CS(=O)(=O)OC[O] | 358.8 |
| O-S | COC[O] + C[S](=O)=O | 334.7 |
| C-S | COCO[S](=O)=O + [CH3] (methyl radical) | 331.1 |

CS(=O)(=O)COS(C)(=O)=O

| bond | radicals formed | bond dissociation enthalpy (kJ/mol) |
| --- | --- | --- |
| C-H | [CH2]S(=O)(=O)COS(C)(=O)=O + [H] (hydrogen atom) | 440.5 |
| C-H | [CH2]S(=O)(=O)OCS(C)(=O)=O + [H] (hydrogen atom) | 439.1 |
| C-H | CS(=O)(=O)[CH]OS(C)(=O)=O + [H] (hydrogen atom) | 415.9 |
| C-O | [CH2]S(C)(=O)=O + CS([O])(=O)=O | 362.4 |
| O-S | CS(=O)(=O)C[O] + C[S](=O)=O | 340.8 |
| C-S | CS(=O)(=O)CO[S](=O)=O + [CH3] (methyl radical) | 334.3 |
| C-S | [CH3] (methyl radical) + CS(=O)(=O)OC[S](=O)=O | 306.4 |
| C-S | C[S](=O)=O + [CH2]OS(C)(=O)=O | 286.4 |

CS(=O)(=O)OCB(O)O

| bond | radicals formed | bond dissociation enthalpy (kJ/mol) |
| --- | --- | --- |
| B-O | CS(=O)(=O)OC[B]O + [OH] (hydroxyl radical) | 628.1 |
| O-H | CS(=O)(=O)OCB([O])O + [H] (hydrogen atom) | 488.1 |
| C-H | [CH2]S(=O)(=O)OCB(O)O + [H] (hydrogen atom) | 436.5 |
| C-B | [CH2]OS(C)(=O)=O + O[B]O | 434.8 |
| C-H | CS(=O)(=O)O[CH]B(O)O + [H] (hydrogen atom) | 393.7 |
| C-O | CS([O])(=O)=O + [CH2]B(O)O | 347.9 |
| O-S | C[S](=O)=O + [O]CB(O)O | 330.5 |
| C-S | [CH3] (methyl radical) + O=[S](=O)OCB(O)O | 328.6 |